Calculated bond dissociation enthalpies (gas phase, 298.15 K, ±0.02 eV)

N#CCN1C=CNC=C1:

{"bond": "C-N", "radicals_formed": "[CH2]C#N + C1=CNC=C[N]1", "bond_dissociation_enthalpy_ev": 1.661}
{"bond": "N-H", "radicals_formed": "N#CCN1C=C[N]C=C1 + [H]", "bond_dissociation_enthalpy_ev": 2.828}
{"bond": "C-H", "radicals_formed": "N#C[CH]N1C=CNC=C1 + [H]", "bond_dissociation_enthalpy_ev": 3.348}
{"bond": "C-H", "radicals_formed": "N#CCN1[C]=CNC=C1 + [H]", "bond_dissociation_enthalpy_ev": 4.311}
{"bond": "C-H", "radicals_formed": "N#CCN1C=[C]NC=C1 + [H]", "bond_dissociation_enthalpy_ev": 4.439}
{"bond": "C-C", "radicals_formed": "[C]#N + [CH2]N1C=CNC=C1", "bond_dissociation_enthalpy_ev": 4.664}

NC(=O)N1C=CNC=C1:

{"bond": "C-N", "radicals_formed": "N[C]=O + C1=CNC=C[N]1", "bond_dissociation_enthalpy_ev": 2.510}
{"bond": "N-H", "radicals_formed": "NC(=O)N1C=C[N]C=C1 + [H]", "bond_dissociation_enthalpy_ev": 2.913}
{"bond": "N-H", "radicals_formed": "[NH]C(=O)N1C=CNC=C1 + [H]", "bond_dissociation_enthalpy_ev": 3.729}
{"bond": "C-N", "radicals_formed": "[NH2] + O=[C]N1C=CNC=C1", "bond_dissociation_enthalpy_ev": 4.197}
{"bond": "C-H", "radicals_formed": "NC(=O)N1[C]=CNC=C1 + [H]", "bond_dissociation_enthalpy_ev": 4.207}
{"bond": "C-H", "radicals_formed": "NC(=O)N1C=[C]NC=C1 + [H]", "bond_dissociation_enthalpy_ev": 4.497}